# Bird cut from magnesium oxide, Mg15O15, calculated

Root-mean-square spreads of the atoms along three axes (Å): as cut 3.0 × 2.4 × 1.1, relaxed 2.7 × 2.3 × 1.4

Energy released: 21.1 eV, ±2%

# Boat cut from copper, Cu26

Root-mean-square spreads of the atoms along three axes (Å): as cut 3.5 × 2.7 × 0.9, relaxed 2.3 × 1.9 × 1.2

Energy released: 10.8 eV, error not measured

# Dog cut from calcium oxide, Ca27O27

Root-mean-square spreads of the atoms along three axes (Å): as cut 6.4 × 3.1 × 1.7, relaxed 3.3 × 2.8 × 1.7

Energy released: 38.7 eV, ±2%

As cut (Å):
Ca (-11.73, 0.02, 2.36); Ca (-9.39, 0.00, -0.01); O (-9.40, -0.01, 2.38); O (-7.02, -2.33, -7.07); Ca (-7.05, -2.34, -4.69); O (-7.06, -2.37, -2.35); Ca (-7.05, -2.36, -0.00); Ca (-7.03, 0.02, -7.05); O (-7.08, -0.02, -4.69); Ca (-7.03, -0.03, -2.34); O (-7.03, 0.01, -0.03); O (-7.03, 2.33, -7.04); Ca (-7.06, 2.36, -4.70); O (-7.05, 2.31, -2.35); Ca (-7.04, 2.36, 0.00); O (-4.68, -0.04, -2.35); Ca (-4.68, 0.01, -0.01); O (-4.70, 2.33, 0.01); Ca (-2.36, 0.00, -2.34); O (-2.36, 0.00, 0.01); Ca (-2.35, 2.33, -0.04); O (-0.04, 0.02, -2.34); Ca (-0.02, 0.00, 0.01); O (-0.02, 2.35, -0.01); Ca (2.35, -0.02, -2.38); O (2.34, -0.00, 0.00); Ca (2.33, 2.38, 0.03); Ca (4.68, -2.38, -7.04); O (4.69, -2.34, -4.71); Ca (4.69, -2.35, -2.35); O (4.69, -2.32, -0.02); O (4.71, -0.02, -2.37); Ca (4.69, -0.01, -0.02); Ca (4.71, 2.36, -7.05); O (4.69, 2.36, -4.70); Ca (4.71, 2.33, -2.35); O (4.69, 2.36, 0.01); O (7.05, -2.35, -7.09); Ca (7.06, -2.36, -4.67); O (7.08, -2.37, -2.31); Ca (7.04, -2.31, 0.02); Ca (7.07, -0.01, -7.04); O (7.03, 0.01, -4.69); Ca (7.09, -0.02, -2.36); O (7.06, 0.01, 0.01); Ca (7.07, 0.00, 2.33); O (7.05, 2.36, -7.04); Ca (7.05, 2.34, -4.71); O (7.04, 2.32, -2.35); Ca (7.06, 2.37, 0.02); O (7.05, 2.31, 2.33); O (9.42, 0.00, 2.36); Ca (9.40, 0.00, 4.70); O (11.72, 0.01, 4.67)

Relaxed (Å):
Ca (-3.77, 1.75, -0.93); Ca (-4.14, -0.04, -3.70); O (-3.92, 2.05, -2.96); O (-4.05, -0.46, -5.86); Ca (-4.19, -2.54, -5.79); O (-4.17, -2.49, -3.58); Ca (-4.17, -2.48, -1.47); Ca (-1.88, -0.47, -6.12); O (-2.04, -2.67, -5.82); Ca (-1.91, -2.65, -3.67); O (-3.89, -0.39, -1.20); O (0.21, 0.47, -6.32); Ca (0.65, 0.14, -4.03); O (-1.60, -0.29, -3.68); Ca (-1.86, 2.28, -3.41); O (-1.99, -2.85, -1.31); Ca (-1.54, -0.47, -1.32); O (-1.49, 1.84, -0.98); Ca (-1.40, -2.97, 0.84); O (-0.77, -0.89, 0.77); Ca (-0.53, 1.28, 1.29); O (0.53, -3.20, 1.65); Ca (0.57, -1.28, 2.99); O (0.07, 0.83, 3.29); Ca (1.29, -1.85, 0.07); O (2.22, -0.51, 1.63); Ca (2.19, 1.35, 3.01); Ca (2.06, -0.53, -6.85); O (2.57, -0.95, -4.74); Ca (3.13, -1.43, -2.64); O (3.63, -1.75, -0.45); O (1.32, -0.21, -1.76); Ca (2.88, 0.56, -0.17); Ca (0.20, 2.69, -6.16); O (0.45, 2.41, -3.79); Ca (0.76, 2.25, -1.50); O (1.48, 2.17, 0.66); O (3.85, 0.62, -7.06); Ca (4.51, 0.21, -4.99); O (4.94, -0.15, -2.76); Ca (5.64, -0.70, -0.65); Ca (3.91, 2.75, -6.75); O (4.40, 2.43, -4.58); Ca (4.84, 2.10, -2.40); O (5.01, 1.56, -0.22); Ca (5.66, 1.38, 1.89); O (2.10, 3.67, -6.18); Ca (2.45, 3.51, -4.01); O (2.92, 3.09, -1.78); Ca (3.34, 3.37, 0.48); O (3.98, 2.58, 2.41); O (5.78, -0.75, 1.54); Ca (3.97, -1.83, 1.95); O (2.81, -0.92, 3.74)

# Elephant cut from diamond, C103H84, heated, 1.5 ps at each temperature

| temperature (K) | bonds left from before heating | pieces | outcome |
| --- | --- | --- | --- |
| 300 | 100% | 1 | holds its shape |
| 700 | 100% | 1 | holds its shape |
| 1100 | 100% | 1 | holds its shape |
| 1600 | 100% | 1 | holds its shape |
| 2200 | 100% | 1 | holds its shape |